Effects of one substituent (computed, isolated molecules, 298.15 K, ±0.02 eV)

Bond dissociation enthalpy:

substituent,molecule,product,bond dissociation enthalpy (eV)
dimethylamino,CSc1cccc(N(C)C)n1,CSc1c[c]cc(N(C)C)n1 + [H],4.846
tert-butyl,CSc1cccc(C(C)(C)C)n1,CSc1c[c]cc(C(C)(C)C)n1 + [H],4.847
benzyl,CSc1cccc(Cc2ccccc2)n1,CSc1c[c]cc(Cc2ccccc2)n1 + [H],4.849
isopropyl,CSc1cccc(C(C)C)n1,CSc1c[c]cc(C(C)C)n1 + [H],4.851
ethyl,CCc1cccc(SC)n1,CCc1c[c]cc(SC)n1 + [H],4.853
aminomethyl,CSc1cccc(CN)n1,CSc1c[c]cc(CN)n1 + [H],4.854
methyl,CSc1cccc(C)n1,CSc1c[c]cc(C)n1 + [H],4.854
cyclopropyl,CSc1cccc(C2CC2)n1,CSc1c[c]cc(C2CC2)n1 + [H],4.856
H,2-methylthiopyridine (CSc1ccccn1),CSc1c[c]ccn1 + [H],4.859
phenyl,CSc1cccc(-c2ccccc2)n1,CSc1c[c]cc(-c2ccccc2)n1 + [H],4.860
amino,CSc1cccc(N)n1,CSc1c[c]cc(N)n1 + [H],4.861
vinyl,C=Cc1cccc(SC)n1,C=Cc1c[c]cc(SC)n1 + [H],4.862
methylthio,CSc1cccc(SC)n1,CSc1c[c]cc(SC)n1 + [H],4.863
acetyl,CSc1cccc(C(C)=O)n1,CSc1c[c]cc(C(C)=O)n1 + [H],4.865
mercapto,CSc1cccc(S)n1,CSc1c[c]cc(S)n1 + [H],4.868
hydroxymethyl,CSc1cccc(CO)n1,CSc1c[c]cc(CO)n1 + [H],4.871
acetamido,CSc1cccc(NC(C)=O)n1,CSc1c[c]cc(NC(C)=O)n1 + [H],4.872
methoxy,COc1cccc(SC)n1,COc1c[c]cc(SC)n1 + [H],4.872
formyl,CSc1cccc(C=O)n1,CSc1c[c]cc(C=O)n1 + [H],4.873
ethynyl,C#Cc1cccc(SC)n1,C#Cc1c[c]cc(SC)n1 + [H],4.874
bromo,CSc1cccc(Br)n1,CSc1c[c]cc(Br)n1 + [H],4.874
carbamoyl,CSc1cccc(C(N)=O)n1,CSc1c[c]cc(C(N)=O)n1 + [H],4.874
methoxycarbonyl,COC(=O)c1cccc(SC)n1,COC(=O)c1c[c]cc(SC)n1 + [H],4.876
hydroxy,CSc1cccc(O)n1,CSc1c[c]cc(O)n1 + [H],4.879
chloro,CSc1cccc(Cl)n1,CSc1c[c]cc(Cl)n1 + [H],4.880
methylsulfonyl,CSc1cccc(S(C)(=O)=O)n1,CSc1c[c]cc(S(C)(=O)=O)n1 + [H],4.883
acetoxy,CSc1cccc(OC(C)=O)n1,CSc1c[c]cc(OC(C)=O)n1 + [H],4.885
carboxy,CSc1cccc(C(=O)O)n1,CSc1c[c]cc(C(=O)O)n1 + [H],4.891
trifluoromethyl,CSc1cccc(C(F)(F)F)n1,CSc1c[c]cc(C(F)(F)F)n1 + [H],4.892
fluoro,CSc1cccc(F)n1,CSc1c[c]cc(F)n1 + [H],4.894
cyano,CSc1cccc(C#N)n1,CSc1c[c]cc(C#N)n1 + [H],4.898
nitro,CSc1cccc([N+](=O)[O-])n1,CSc1c[c]cc([N+](=O)[O-])n1 + [H],4.907

substituent,molecule,product,bond dissociation enthalpy (eV)
carbamoyl,NC(=O)c1cc(Cc2ccccc2)n[nH]1,NC(=O)c1[c]c(Cc2ccccc2)n[nH]1 + [H],5.206
tert-butyl,CC(C)(C)c1cc(Cc2ccccc2)n[nH]1,CC(C)(C)c1[c]c(Cc2ccccc2)n[nH]1 + [H],5.208
ethyl,CCc1cc(Cc2ccccc2)n[nH]1,CCc1[c]c(Cc2ccccc2)n[nH]1 + [H],5.214
isopropyl,CC(C)c1cc(Cc2ccccc2)n[nH]1,CC(C)c1[c]c(Cc2ccccc2)n[nH]1 + [H],5.214
cyclopropyl,c1ccc(Cc2cc(C3CC3)[nH]n2)cc1,[c]1c(Cc2ccccc2)n[nH]c1C1CC1 + [H],5.216
phenyl,c1ccc(Cc2cc(-c3ccccc3)[nH]n2)cc1,[c]1c(Cc2ccccc2)n[nH]c1-c1ccccc1 + [H],5.221
dimethylamino,CN(C)c1cc(Cc2ccccc2)n[nH]1,CN(C)c1[c]c(Cc2ccccc2)n[nH]1 + [H],5.222
aminomethyl,NCc1cc(Cc2ccccc2)n[nH]1,NCc1[c]c(Cc2ccccc2)n[nH]1 + [H],5.223
methyl,Cc1cc(Cc2ccccc2)n[nH]1,Cc1[c]c(Cc2ccccc2)n[nH]1 + [H],5.223
acetyl,CC(=O)c1cc(Cc2ccccc2)n[nH]1,CC(=O)c1[c]c(Cc2ccccc2)n[nH]1 + [H],5.227
hydroxymethyl,OCc1cc(Cc2ccccc2)n[nH]1,OCc1[c]c(Cc2ccccc2)n[nH]1 + [H],5.227
vinyl,C=Cc1cc(Cc2ccccc2)n[nH]1,C=Cc1[c]c(Cc2ccccc2)n[nH]1 + [H],5.232
H,c1ccc(Cc2cc[nH]n2)cc1,[c]1c[nH]nc1Cc1ccccc1 + [H],5.236
amino,Nc1cc(Cc2ccccc2)n[nH]1,Nc1[c]c(Cc2ccccc2)n[nH]1 + [H],5.236
acetamido,CC(=O)Nc1cc(Cc2ccccc2)n[nH]1,CC(=O)Nc1[c]c(Cc2ccccc2)n[nH]1 + [H],5.238
methylthio,CSc1cc(Cc2ccccc2)n[nH]1,CSc1[c]c(Cc2ccccc2)n[nH]1 + [H],5.242
methoxy,COc1cc(Cc2ccccc2)n[nH]1,COc1[c]c(Cc2ccccc2)n[nH]1 + [H],5.245
formyl,O=Cc1cc(Cc2ccccc2)n[nH]1,O=Cc1[c]c(Cc2ccccc2)n[nH]1 + [H],5.245
hydroxy,Oc1cc(Cc2ccccc2)n[nH]1,Oc1[c]c(Cc2ccccc2)n[nH]1 + [H],5.248
mercapto,Sc1cc(Cc2ccccc2)n[nH]1,Sc1[c]c(Cc2ccccc2)n[nH]1 + [H],5.251
methoxycarbonyl,COC(=O)c1cc(Cc2ccccc2)n[nH]1,COC(=O)c1[c]c(Cc2ccccc2)n[nH]1 + [H],5.263
ethynyl,C#Cc1cc(Cc2ccccc2)n[nH]1,C#Cc1[c]c(Cc2ccccc2)n[nH]1 + [H],5.263
carboxy,O=C(O)c1cc(Cc2ccccc2)n[nH]1,O=C(O)c1[c]c(Cc2ccccc2)n[nH]1 + [H],5.268
acetoxy,CC(=O)Oc1cc(Cc2ccccc2)n[nH]1,CC(=O)Oc1[c]c(Cc2ccccc2)n[nH]1 + [H],5.270
bromo,Brc1cc(Cc2ccccc2)n[nH]1,Brc1[c]c(Cc2ccccc2)n[nH]1 + [H],5.273
methylsulfonyl,CS(=O)(=O)c1cc(Cc2ccccc2)n[nH]1,CS(=O)(=O)c1[c]c(Cc2ccccc2)n[nH]1 + [H],5.276
trifluoromethyl,FC(F)(F)c1cc(Cc2ccccc2)n[nH]1,FC(F)(F)c1[c]c(Cc2ccccc2)n[nH]1 + [H],5.278
chloro,Clc1cc(Cc2ccccc2)n[nH]1,Clc1[c]c(Cc2ccccc2)n[nH]1 + [H],5.281
cyano,N#Cc1cc(Cc2ccccc2)n[nH]1,N#Cc1[c]c(Cc2ccccc2)n[nH]1 + [H],5.285
fluoro,Fc1cc(Cc2ccccc2)n[nH]1,Fc1[c]c(Cc2ccccc2)n[nH]1 + [H],5.294
nitro,O=[N+]([O-])c1cc(Cc2ccccc2)n[nH]1,O=[N+]([O-])c1[c]c(Cc2ccccc2)n[nH]1 + [H],5.314

Proton affinity:

substituent,molecule,product,proton affinity (eV)
nitro,O=C(NCCO)OC[N+](=O)[O-],O=[N+]([O-])COC(=[OH+])NCCO,8.990
cyano,N#CCOC(=O)NCCO,N#CCOC(=[OH+])NCCO,9.050
trifluoromethyl,O=C(NCCO)OCC(F)(F)F,OCCNC(=[OH+])OCC(F)(F)F,9.138
methylsulfonyl,CS(=O)(=O)COC(=O)NCCO,CS(=O)(=O)COC(=[OH+])NCCO,9.157
fluoro,O=C(NCCO)OCF,OCCNC(=[OH+])OCF,9.191
carboxy,O=C(O)COC(=O)NCCO,O=C(O)COC(=[OH+])NCCO,9.206
bromo,O=C(NCCO)OCBr,OCCNC(=[OH+])OCBr,9.236
mercapto,O=C(NCCO)OCS,OCCNC(=[OH+])OCS,9.265
isopropyl,CC(C)COC(=O)NCCO,CC(C)COC(=[OH+])NCCO,9.272
chloro,O=C(NCCO)OCCl,OCCNC(=[OH+])OCCl,9.297
methoxycarbonyl,COC(=O)COC(=O)NCCO,COC(=O)COC(=[OH+])NCCO,9.320
hydroxy,O=C(NCCO)OCO,OCCNC(=[OH+])OCO,9.327
methoxy,COCOC(=O)NCCO,COCOC(=[OH+])NCCO,9.388
ethynyl,C#CCOC(=O)NCCO,C#CCOC(=[OH+])NCCO,9.391
H,COC(=O)NCCO,COC(=[OH+])NCCO,9.422
methylthio,CSCOC(=O)NCCO,CSCOC(=[OH+])NCCO,9.427
formyl,O=CCOC(=O)NCCO,O=CCOC(=[OH+])NCCO,9.441
acetoxy,CC(=O)OCOC(=O)NCCO,CC(=O)OCOC(=[OH+])NCCO,9.457
amino,NCOC(=O)NCCO,NCOC(=[OH+])NCCO,9.483
vinyl,C=CCOC(=O)NCCO,C=CCOC(=[OH+])NCCO,9.488
methyl,CCOC(=O)NCCO,CCOC(=[OH+])NCCO,9.501
acetyl,CC(=O)COC(=O)NCCO,CC(=O)COC(=[OH+])NCCO,9.501
ethyl,CCCOC(=O)NCCO,CCCOC(=[OH+])NCCO,9.518
benzyl,O=C(NCCO)OCCc1ccccc1,OCCNC(=[OH+])OCCc1ccccc1,9.527
phenyl,O=C(NCCO)OCc1ccccc1,OCCNC(=[OH+])OCc1ccccc1,9.536
tert-butyl,CC(C)(C)COC(=O)NCCO,CC(C)(C)COC(=[OH+])NCCO,9.543
hydroxymethyl,O=C(NCCO)OCCO,OCCNC(=[OH+])OCCO,9.548
cyclopropyl,O=C(NCCO)OCC1CC1,OCCNC(=[OH+])OCC1CC1,9.557
aminomethyl,NCCOC(=O)NCCO,NCCOC(=[OH+])NCCO,9.565
carbamoyl,NC(=O)COC(=O)NCCO,NC(=O)COC(=[OH+])NCCO,9.611
acetamido,CC(=O)NCOC(=O)NCCO,CC(=O)NCOC(=[OH+])NCCO,9.742